**Bond dissociation enthalpies of C=C(C)CC(=O)OC, calculated (isolated molecules, 298.15 K, from a machine-learned potential, ±1.9 kJ/mol)**

bond: radicals formed; bond dissociation enthalpy (kJ/mol)
C-C: C=[C]CC(=O)OC + methyl radical ([CH3]); 421
C-C: C=[C]C + [CH2]C(=O)OC; 394
C-C: [CH2]C(=C)C + CO[C]=O; 335
C-O: C=C(C)C[C]=O + methoxy radical (C[O]); 417
C-O: C=C(C)CC([O])=O + methyl radical ([CH3]); 366
C-H: [CH]=C(C)CC(=O)OC + hydrogen atom ([H]); 470
C-H: [CH2]C(=C)CC(=O)OC + hydrogen atom ([H]); 373
C-H: C=C(C)[CH]C(=O)OC + hydrogen atom ([H]); 349
C-H: [CH2]OC(=O)CC(=C)C + hydrogen atom ([H]); 416